Computed conformers (isolated molecules, atoms numbered as in the SMILES, hydrogens last, ±0.4 kJ/mol)

C=C[C@@H](C)N1C[C@@H](C#Cc2ncnc(C(N)=O)n2)C[C@@H](F)[C@@H]1C:

| conformer | shape | energy above the lowest (kJ/mol) |
| --- | --- | --- |
| 1 | C1-C2-C3-C4 116°; C2-C3-N5-C6 -62°; N13-C14-C15-N16 -179°; C14-C15-N16-H35 0°; C3 on N5 equatorial; C8 on C7 equatorial; F21 on C20 equatorial; C23 on C22 equatorial | 0.00 |
| 2 | C1-C2-C3-C4 115°; C2-C3-N5-C6 -63°; N13-C14-C15-N16 0°; C14-C15-N16-H35 180°; C3 on N5 equatorial; C8 on C7 equatorial; F21 on C20 equatorial; C23 on C22 equatorial | 0.97 |
| 3 | C1-C2-C3-C4 -3°; C2-C3-N5-C6 -61°; N13-C14-C15-N16 179°; C14-C15-N16-H35 180°; C3 on N5 equatorial; C8 on C7 equatorial; F21 on C20 equatorial; C23 on C22 equatorial | 1.59 |
| 4 | C1-C2-C3-C4 -5°; C2-C3-N5-C6 -61°; N13-C14-C15-N16 -179°; C14-C15-N16-H35 0°; C3 on N5 equatorial; C8 on C7 equatorial; F21 on C20 equatorial; C23 on C22 equatorial | 1.72 |
| 5 | C1-C2-C3-C4 -1°; C2-C3-N5-C6 -60°; N13-C14-C15-N16 1°; C14-C15-N16-H35 -179°; C3 on N5 equatorial; C8 on C7 equatorial; F21 on C20 equatorial; C23 on C22 equatorial | 2.91 |

C=C[C@@H](C)N1C[C@@H](C#Cc2ncnc(C(N)=O)n2)C[C@H](F)[C@@H]1C:

| conformer | shape | energy above the lowest (kJ/mol) |
| --- | --- | --- |
| 1 | C1-C2-C3-C4 117°; C2-C3-N5-C6 -63°; N13-C14-C15-N16 -180°; C14-C15-N16-H35 0°; C3 on N5 equatorial; C8 on C7 equatorial; F21 on C20 axial; C23 on C22 equatorial | 0.00 |
| 2 | C1-C2-C3-C4 115°; C2-C3-N5-C6 -64°; N13-C14-C15-N16 -179°; C14-C15-N16-H35 -1°; C3 on N5 equatorial; C8 on C7 equatorial; F21 on C20 axial; C23 on C22 equatorial | 0.09 |
| 3 | C1-C2-C3-C4 116°; C2-C3-N5-C6 -63°; N13-C14-C15-N16 0°; C14-C15-N16-H35 0°; C3 on N5 equatorial; C8 on C7 equatorial; F21 on C20 axial; C23 on C22 equatorial | 1.34 |
| 4 | C1-C2-C3-C4 -4°; C2-C3-N5-C6 -61°; N13-C14-C15-N16 0°; C14-C15-N16-H35 0°; C3 on N5 equatorial; C8 on C7 equatorial; F21 on C20 axial; C23 on C22 equatorial | 4.39 |
| 5 | C1-C2-C3-C4 111°; C2-C3-N5-C6 -178°; N13-C14-C15-N16 0°; C14-C15-N16-H35 180°; C3 on N5 equatorial; C8 on C7 axial; F21 on C20 equatorial; C23 on C22 axial | 5.11 |

C=C[C@@H](C)N1C[C@@H](C(=O)O)CC[C@H](N(C)C)C1:

| conformer | shape | energy above the lowest (kJ/mol) |
| --- | --- | --- |
| 1 | C1-C2-C3-C4 115°; C2-C3-N5-C6 64°; C6-C7-C8-O9 21°; C7-C8-O10-H28 -178°; C12-C13-N14-C15 78° | 0.00 |
| 2 | C1-C2-C3-C4 123°; C2-C3-N5-C6 -59°; C6-C7-C8-O9 16°; C7-C8-O10-H28 -178°; C12-C13-N14-C15 171° | 1.00 |
| 3 | C1-C2-C3-C4 113°; C2-C3-N5-C6 -169°; C6-C7-C8-O9 112°; C7-C8-O10-H28 178°; C12-C13-N14-C15 156° | 3.52 |
| 4 | C1-C2-C3-C4 123°; C2-C3-N5-C6 71°; C6-C7-C8-O9 114°; C7-C8-O10-H28 178°; C12-C13-N14-C15 163° | 3.60 |
| 5 | C1-C2-C3-C4 124°; C2-C3-N5-C6 72°; C6-C7-C8-O9 -115°; C7-C8-O10-H28 179°; C12-C13-N14-C15 -78° | 4.76 |

C=C[C@@H](C)N1C[C@H](C(=O)O)CC[C@@H](N(C)C)C1:

| conformer | shape | energy above the lowest (kJ/mol) |
| --- | --- | --- |
| 1 | C1-C2-C3-C4 125°; C2-C3-N5-C6 -60°; C6-C7-C8-O9 -113°; C7-C8-O10-H28 -179°; C12-C13-N14-C15 -77° | 0.00 |
| 2 | C1-C2-C3-C4 -142°; C2-C3-N5-C6 -74°; C6-C7-C8-O9 -26°; C7-C8-O10-H28 177°; C12-C13-N14-C15 78° | 0.70 |
| 3 | C1-C2-C3-C4 111°; C2-C3-N5-C6 57°; C6-C7-C8-O9 132°; C7-C8-O10-H28 10°; C12-C13-N14-C15 -77°; hydrogen bond O10-H···N5 1.83 Å | 1.28 |
| 4 | C1-C2-C3-C4 121°; C2-C3-N5-C6 65°; C6-C7-C8-O9 -18°; C7-C8-O10-H28 178°; C12-C13-N14-C15 61° | 5.41 |
| 5 | C1-C2-C3-C4 112°; C2-C3-N5-C6 -68°; C6-C7-C8-O9 -14°; C7-C8-O10-H28 179°; C12-C13-N14-C15 -77° | 6.16 |

C=C[C@@H](C)NNc1nnc(Cl)o1:

| conformer | shape | energy above the lowest (kJ/mol) |
| --- | --- | --- |
| 1 | C1-C2-C3-C4 127°; C2-C3-N5-N6 170°; C3-N5-N6-C7 -87°; N5-N6-C7-N8 13° | 0.00 |
| 2 | C1-C2-C3-C4 135°; C2-C3-N5-N6 57°; C3-N5-N6-C7 86°; N5-N6-C7-N8 13° | 7.18 |
| 3 | C1-C2-C3-C4 124°; C2-C3-N5-N6 171°; C3-N5-N6-C7 97°; N5-N6-C7-N8 -142° | 7.35 |
| 4 | C1-C2-C3-C4 133°; C2-C3-N5-N6 61°; C3-N5-N6-C7 153°; N5-N6-C7-N8 141° | 9.78 |
| 5 | C1-C2-C3-C4 123°; C2-C3-N5-N6 171°; C3-N5-N6-C7 143°; N5-N6-C7-N8 139° | 10.96 |

C=C[C@@H](C)O[C@@](C)(N)c1c(COC=O)cc(N)cc1OC(F)(F)F:

| conformer | shape | energy above the lowest (kJ/mol) |
| --- | --- | --- |
| 1 | C1-C2-C3-C4 118°; C2-C3-O5-C6 62°; C3-O5-C6-C7 169°; O5-C6-N8-H35 -51°; O5-C6-C9-C10 54° | 0.00 |
| 2 | C1-C2-C3-C4 110°; C2-C3-O5-C6 97°; C3-O5-C6-C7 -176°; O5-C6-N8-H35 -52°; O5-C6-C9-C10 50° | 2.43 |
| 3 | C1-C2-C3-C4 111°; C2-C3-O5-C6 62°; C3-O5-C6-C7 164°; O5-C6-N8-H35 -166°; O5-C6-C9-C10 -124° | 6.84 |
| 4 | C1-C2-C3-C4 116°; C2-C3-O5-C6 70°; C3-O5-C6-C7 167°; O5-C6-N8-H35 -60°; O5-C6-C9-C10 -141° | 8.27 |
| 5 | C1-C2-C3-C4 115°; C2-C3-O5-C6 103°; C3-O5-C6-C7 -56°; O5-C6-N8-H35 -68°; O5-C6-C9-C10 47° | 9.28 |